# Heats of reaction, computed (gas phase, 298.15 K, ±0.4 to 0.8 kcal/mol)

reaction: heat of reaction (kcal/mol), ΔG (kcal/mol), log10 K
C#CCSCS(C)(=O)=O + OO (hydrogen peroxide) → C#CCS(=O)CS(C)(=O)=O + O (water): -49.5, -47.9, 35.1
C#CCSCS(C)(=O)=O + ClCl (chlorine) → C#CC(Cl)SCS(C)(=O)=O + Cl (hydrogen chloride): -24.4, -23.8, 17.5
C#CCSCS(C)(=O)=O + C (methane) → C#C (acetylene) + CCSCS(C)(=O)=O: 5.6, 5.4, -4.0
C#CCSCS(C)(=O)=O + C (methane) → C#CC (propyne) + CSCS(C)(=O)=O: 1.3, -0.4, 0.3
COC(C)Cl + O (water) → COC(C)O + Cl (hydrogen chloride): 1.2, 1.8, -1.3
COC(C)Cl + ClCl (chlorine) → COC(C)(Cl)Cl + Cl (hydrogen chloride): -29.2, -28.4, 20.8
COC(C)Cl + ClCl (chlorine) → COC(Cl)CCl + Cl (hydrogen chloride): -26.1, -25.7, 18.9
COC(C)Cl → C=COC (methyl vinyl ether) + Cl (hydrogen chloride): 17.3, 7.1, -5.2
CC1CCCNCNC1 + ClCl (chlorine) → CC1CCCNC(Cl)NC1 + Cl (hydrogen chloride): -37.9, -37.3, 27.3
CC1CCCNCNC1 + ClCl (chlorine) → CC1(Cl)CCCNCNC1 + Cl (hydrogen chloride): -33.1, -32.1, 23.5
CCc1cc(F)on1 + C (methane) → CC (ethane) + Cc1cc(F)on1: 2.3, 1.6, -1.2
CCc1cc(F)on1 + ClCl (chlorine) → CC(Cl)c1cc(F)on1 + Cl (hydrogen chloride): -28.4, -27.6, 20.3
CCc1cc(F)on1 + O[N+](=O)[O-] (nitric acid) → CCc1noc(F)c1[N+](=O)[O-] + O (water): -22.3, -20.6, 15.1
CCc1cc(F)on1 + ClCl (chlorine) → Fc1cc(CCCl)no1 + Cl (hydrogen chloride): -27.8, -27.0, 19.8
C=Cc1nc2ccc(C#N)cc2[nH]1 + [H][H] (hydrogen) → CCc1nc2ccc(C#N)cc2[nH]1: -28.7, -20.1, 14.8
C=Cc1nc2ccc(C#N)cc2[nH]1 + Br (hydrogen bromide) → N#Cc1ccc2nc(CCBr)[nH]c2c1: -15.8, -4.6, 3.4
C=Cc1nc2ccc(C#N)cc2[nH]1 + Cl (hydrogen chloride) → CC(Cl)c1nc2ccc(C#N)cc2[nH]1: -14.0, -3.1, 2.3
C=Cc1nc2ccc(C#N)cc2[nH]1 + ClCl (chlorine) → C=Cc1nc2c(Cl)cc(C#N)cc2[nH]1 + Cl (hydrogen chloride): -27.2, -26.7, 19.6
Nc1ccc(C=CCCl)cc1 + O[N+](=O)[O-] (nitric acid) → Nc1ccc(C=CCCl)cc1[N+](=O)[O-] + O (water): -32.2, -30.7, 22.5
Nc1ccc(C=CCCl)cc1 + ClCl (chlorine) → Nc1ccc(C=CCCl)c(Cl)c1 + Cl (hydrogen chloride): -29.0, -28.3, 20.7
Nc1ccc(C=CCCl)cc1 + [H][H] (hydrogen) → Nc1ccc(CCCCl)cc1: -27.3, -18.0, 13.2
Nc1ccc(C=CCCl)cc1 + Cl (hydrogen chloride) → Nc1ccc(C(Cl)CCCl)cc1: -13.4, -2.0, 1.4
CC(=O)NC1CCC(Br)NCO1 + ClCl (chlorine) → O=C(CCl)NC1CCC(Br)NCO1 + Cl (hydrogen chloride): -26.7, -25.3, 18.6
CC(=O)NC1CCC(Br)NCO1 + C (methane) → CC (ethane) + O=CNC1CCC(Br)NCO1: 9.0, 8.8, -6.5
CC(=O)NC1CCC(Br)NCO1 + ClCl (chlorine) → CC(=O)NC1CC(Cl)C(Br)NCO1 + Cl (hydrogen chloride): -27.1, -25.6, 18.8
CC(=O)NC1CCC(Br)NCO1 → CC(=O)NC1CC=CNCO1 + Br (hydrogen bromide): 16.4, 5.3, -3.9
N=Cc1ccc(Cl)cc1 + ClCl (chlorine) → N=Cc1ccc(Cl)cc1Cl + Cl (hydrogen chloride): -27.6, -27.2, 19.9
N=Cc1ccc(Cl)cc1 + ClCl (chlorine) → N=Cc1ccc(Cl)c(Cl)c1 + Cl (hydrogen chloride): -27.0, -26.4, 19.4
N=Cc1ccc(Cl)cc1 + O[N+](=O)[O-] (nitric acid) → N=Cc1ccc(Cl)cc1[N+](=O)[O-] + O (water): -24.6, -23.2, 17.0
N=Cc1ccc(Cl)cc1 + C (methane) → C=N + Cc1ccc(Cl)cc1: 10.4, 7.9, -5.8